Bond lengths and angles, calculated (gas phase, atoms numbered as in the SMILES, hydrogens last):

C#C[C@@H](C=O)/C=C\Cl

bond,length (Å)
C1#C2,1.205
C2-C3,1.465
C3-C4,1.529
C4=O5,1.201
C3-C6,1.497
C6=C7,1.328
C7-Cl8,1.727

angle,value (degrees)
C1-C2-C3,177.4
C2-C3-C4,108.1
C2-C3-C6,112.3
C4-C3-C6,111.7
C3-C4-O5,123.8
C3-C6-C7,125.4
C6-C7-Cl8,123.9

CC(C)c1cc(CC(=O)O)n[nH]1

bond,length (Å)
C1-C2,1.530
C2-C3,1.523
C2-C4,1.498
C4:C5,1.381
C5:C6,1.409
C6-C7,1.495
C7-C8,1.525
C8=O9,1.200
C8-O10,1.337
C6:N11,1.330
N11:N12,1.346
N12:C4,1.352

angle,value (degrees)
C1-C2-C3,110.7
C1-C2-C4,110.9
C3-C2-C4,110.7
C2-C4-C5,132.1
C2-C4-N12,122.3
C5-C4-N12,105.6
C4-C5-C6,105.4
C5-C6-C7,128.7
C5-C6-N11,110.9
C7-C6-N11,120.4
C6-C7-C8,116.2
C7-C8-O9,121.6
C7-C8-O10,116.8
O9-C8-O10,121.5

CS(=O)(=O)[P@@H]C[N+](=O)[O-]

bond,length (Å)
C1-S2,1.765
S2=O3,1.440
S2=O4,1.437
S2-P5,2.180
P5-C6,1.850
C6-N7,1.490
N7=O8,1.215
N7-O9,1.226

angle,value (degrees)
C1-S2-O3,108.0
C1-S2-O4,108.1
C1-S2-P5,104.9
O3-S2-O4,120.3
O3-S2-P5,109.9
O4-S2-P5,104.6
S2-P5-C6,98.2
P5-C6-N7,109.6
C6-N7-O8,118.2
C6-N7-O9,116.2
O8-N7-O9,125.6

CC(=O)OC[C@@H](N)CCC(C)(C)C

bond,length (Å)
C1-C2,1.500
C2=O3,1.204
C2-O4,1.348
O4-C5,1.440
C5-C6,1.514
C6-N7,1.463
C6-C8,1.523
C8-C9,1.524
C9-C10,1.537
C10-C11,1.528
C10-C12,1.528
C10-C13,1.527

angle,value (degrees)
C1-C2-O3,125.4
C1-C2-O4,110.7
O3-C2-O4,123.9
C2-O4-C5,115.8
O4-C5-C6,111.2
C5-C6-N7,108.1
C5-C6-C8,109.2
N7-C6-C8,110.4
C6-C8-C9,112.7
C8-C9-C10,116.1
C9-C10-C11,111.0
C9-C10-C12,107.9
C9-C10-C13,110.6
C11-C10-C12,108.8

O=C(O[C@@H](NO)C(=O)O)c1nnc[nH]1

bond,length (Å)
O1=C2,1.207
C2-O3,1.331
O3-C4,1.417
C4-N5,1.433
N5-O6,1.430
C4-C7,1.530
C7=O8,1.195
C7-O9,1.344
C2-C10,1.470
C10:N11,1.310
N11:N12,1.374
N12:C13,1.312
C13:N14,1.353
N14:C10,1.359

angle,value (degrees)
O1-C2-O3,125.3
O1-C2-C10,122.1
O3-C2-C10,112.6
C2-O3-C4,114.8
O3-C4-N5,106.5
O3-C4-C7,108.7
N5-C4-C7,113.5
C4-N5-O6,108.1
C4-C7-O8,125.8
C4-C7-O9,109.3
O8-C7-O9,124.8
C2-C10-N11,129.2
C2-C10-N14,120.1
N11-C10-N14,110.7

CN(c1nnon1)c1onnc1NC(=O)c1nsc(/C=N/O)n1

bond,length (Å)
C1-N2,1.468
N2-C3,1.366
C3:N4,1.380
N4:N5,1.257
N5:O6,1.373
O6:N7,1.372
N2-C8,1.377
C8:O9,1.341
O9:N10,1.415
N10:N11,1.259
N11:C12,1.370
C12-N13,1.383
N13-C14,1.362
C14=O15,1.213
C14-C16,1.497
C16:N17,1.312
N17:S18,1.640
S18:C19,1.716
C19-C20,1.453
C20=N21,1.278
N21-O22,1.380
C19:N23,1.312
N7:C3,1.304
C12:C8,1.363
N23:C16,1.366

angle,value (degrees)
C1-N2-C3,118.4
C1-N2-C8,117.7
C3-N2-C8,118.2
N2-C3-N4,121.5
N2-C3-N7,126.2
N4-C3-N7,112.3
C3-N4-N5,106.7
N4-N5-O6,108.8
N5-O6-N7,109.1
O6-N7-C3,103.1
N2-C8-O9,116.7
N2-C8-C12,135.7
O9-C8-C12,107.5
C8-O9-N10,106.7